Conformers of CS/C=C/c1nc(C=O)no1 (computed, gas phase, atoms numbered as in the SMILES, hydrogens last, ±0.4 kJ/mol)

conformer: shape | ΔE (kJ/mol)
- 1: C1-S2-C3-C4 -179°; C3-C4-C5-N6 0°; N6-C7-C8-O9 0° | 0.0
- 2: C1-S2-C3-C4 180°; C3-C4-C5-N6 180°; N6-C7-C8-O9 0° | 2.5
- 3: C1-S2-C3-C4 -180°; C3-C4-C5-N6 0°; N6-C7-C8-O9 180° | 6.1
- 4: C1-S2-C3-C4 -175°; C3-C4-C5-N6 -179°; N6-C7-C8-O9 -179° | 6.9